**Calculated bonds broken and formed (gas phase, 298.15 K, bond dissociation enthalpies in kJ/mol, ±2 kJ/mol)**

NC(=O)C(N)C(=O)NCCl + methane, C -> methylamine, CN + NC(=O)CC(=O)NCCl
Broken: N-C in NC(=O)C(N)C(=O)NCCl 350.8, C-H in methane, C 438.0
Formed: N-C in methylamine, CN 352.4, C-H in NC(=O)CC(=O)NCCl 389.8
ΔH = 788.8 - 742.2 = 46.6 kJ/mol